Geometry, calculated (isolated molecules, Å, at the energy minimum)

46
C14H27NO2SSi
H 3.58 0.01 -1.76
C 0.72 -0.78 -1.25
H 2.46 3.07 -2.25
H 2.96 -1.12 -3.00
H -0.97 1.34 0.71
H 0.65 -1.11 1.49
H -4.93 -5.42 0.27
C -1.71 -2.59 1.13
C -4.80 -4.35 0.20
C 1.12 1.21 0.15
H 1.56 0.97 -1.85
O -3.89 -1.91 0.33
C -0.15 3.94 -0.53
S 2.22 -1.75 -0.78
Si 1.41 3.07 0.02
H 2.85 3.17 2.04
H 0.11 -3.21 0.11
C 3.36 -1.03 -1.98
C -0.25 -0.64 1.08
H 3.04 4.42 -1.29
C 2.77 3.36 -1.24
H -1.46 -3.41 1.80
H 2.22 4.77 1.63
H 3.68 2.81 -0.99
H -2.34 -0.57 1.59
C 1.97 3.71 1.69
H -0.93 3.84 0.22
H 0.51 -1.05 -2.29
H -1.35 -1.29 2.86
H 0.15 1.23 2.08
C -3.14 -2.78 0.69
H 0.03 5.00 -0.69
O -3.48 -4.08 0.69
C -0.05 0.86 1.07
H -1.27 -3.10 -0.98
C -0.79 -2.63 -0.12
H -1.32 -0.66 -0.76
H 2.03 0.76 0.59
N 0.86 0.66 -1.19
H 1.18 3.59 2.43
C -0.44 -1.16 -0.34
H 4.29 -1.60 -1.92
H -5.54 -3.83 0.81
C -1.48 -1.21 1.79
H -0.52 3.51 -1.46
H -4.90 -4.01 -0.83
SMILES: COC(=O)[C@@H]1C[C@@H]2C[C@H]([Si](C)(C)C)N[C@@H](SC)[C@H]2C1